# Calculated geometry of O[C@@H](CCF)[C@H](O)c1ccncc1, C9H12FNO2 (gas phase, Å, at the energy minimum)

25
O[C@@H](CCF)[C@H](O)c1ccncc1
O -0.0318 2.2342 -1.6567
C 0.0581 0.9399 -1.0755
C 1.4507 0.6556 -0.5324
C 2.4781 0.4643 -1.6190
F 2.5723 1.6210 -2.4077
C -1.0223 0.9447 0.0093
O -0.7664 1.9733 0.9401
C -1.1047 -0.3721 0.7252
C -0.6785 -0.5241 2.0385
C -0.7458 -1.7846 2.6224
N -1.1934 -2.8764 1.9985
C -1.6087 -2.7157 0.7387
C -1.5886 -1.5005 0.0682
H 0.7675 2.3894 -2.1674
H -0.2060 0.1757 -1.8169
H 1.4271 -0.2654 0.0546
H 1.7517 1.4625 0.1356
H 3.4690 0.2811 -1.2098
H 2.2054 -0.3482 -2.2919
H -1.9742 1.1287 -0.5013
H -0.5923 2.7599 0.4130
H -0.3109 0.3252 2.5932
H -0.4220 -1.9245 3.6458
H -1.9793 -3.6041 0.2437
H -1.9552 -1.4398 -0.9482

Rotational constants (GHz): 1.464, 0.441, 0.401